# Computed bond lengths and angles (isolated molecules, atoms numbered as in the SMILES, hydrogens last)

## NCC(=C=O)Cc1ccc(C(F)(F)F)cc1

| bond | length (Å) |
| --- | --- |
| N1-C2 | 1.463 |
| C2-C3 | 1.505 |
| C3=C4 | 1.314 |
| C4=O5 | 1.166 |
| C3-C6 | 1.515 |
| C6-C7 | 1.507 |
| C7:C8 | 1.393 |
| C8:C9 | 1.390 |
| C9:C10 | 1.389 |
| C10-C11 | 1.498 |
| C11-F12 | 1.338 |
| C11-F13 | 1.342 |
| C11-F14 | 1.338 |
| C10:C15 | 1.392 |
| C15:C16 | 1.387 |
| C16:C7 | 1.395 |

| angle | value (degrees) |
| --- | --- |
| N1-C2-C3 | 109.8 |
| C2-C3-C4 | 120.0 |
| C2-C3-C6 | 119.9 |
| C4-C3-C6 | 120.2 |
| C3-C4-O5 | 179.7 |
| C3-C6-C7 | 111.2 |
| C6-C7-C8 | 120.3 |
| C6-C7-C16 | 120.6 |
| C8-C7-C16 | 119.0 |
| C7-C8-C9 | 120.7 |
| C8-C9-C10 | 119.6 |
| C9-C10-C11 | 119.9 |
| C9-C10-C15 | 120.3 |
| C11-C10-C15 | 119.8 |

## CC[P@](C)Nc1nnns1

| bond | length (Å) |
| --- | --- |
| C1-C2 | 1.525 |
| C2-P3 | 1.834 |
| P3-C4 | 1.825 |
| P3-N5 | 1.718 |
| N5-C6 | 1.358 |
| C6:N7 | 1.315 |
| N7:N8 | 1.353 |
| N8:N9 | 1.271 |
| N9:S10 | 1.703 |
| S10:C6 | 1.711 |

| angle | value (degrees) |
| --- | --- |
| C1-C2-P3 | 111.9 |
| C2-P3-C4 | 99.6 |
| C2-P3-N5 | 100.9 |
| C4-P3-N5 | 99.6 |
| P3-N5-C6 | 123.1 |
| N5-C6-N7 | 122.6 |
| N5-C6-S10 | 125.4 |
| N7-C6-S10 | 112.0 |
| C6-N7-N8 | 110.9 |
| N7-N8-N9 | 117.0 |
| N8-N9-S10 | 110.8 |
| N9-S10-C6 | 89.3 |